## Bond strengths, computed (isolated molecules, 298.15 K, from a machine-learned potential, ±2 kJ/mol)

### CC(C)(C)CC(O)C#N

bond	radicals formed	bond dissociation enthalpy (kJ/mol)
C-C	[CH2]C(C)(C)C + N#C[CH]O	323
C-O	CC(C)(C)C[CH]C#N + [OH]	345
C-H	CC(C)(C)C[C](O)C#N + [H]	349
C-C	[CH3] + C[C](C)CC(O)C#N	357
C-C	C[C](C)C + [CH2]C(O)C#N	364
C-H	CC(C)(C)[CH]C(O)C#N + [H]	416
C-H	[CH2]C(C)(C)CC(O)C#N + [H]	427
O-H	CC(C)(C)CC([O])C#N + [H]	448
C-C	CC(C)(C)C[CH]O + [C]#N	470

### CC(C)(C)CC(O)CC(=O)O

bond	radicals formed	bond dissociation enthalpy (kJ/mol)
C-C	CC(C)(C)C[CH]O + [CH2]C(=O)O	352
C-C	[CH2]C(C)(C)C + O=C(O)C[CH]O	358
C-C	[CH3] + C[C](C)CC(O)CC(=O)O	360
C-C	C[C](C)C + [CH2]C(O)CC(=O)O	361
C-H	CC(C)(C)C[C](O)CC(=O)O + [H]	388
C-C	[CH2]C(O)CC(C)(C)C + O=[C]O	402
C-H	CC(C)(C)CC(O)[CH]C(=O)O + [H]	403
C-O	CC(C)(C)C[CH]CC(=O)O + [OH]	404
C-H	CC(C)(C)[CH]C(O)CC(=O)O + [H]	417
C-H	[CH2]C(C)(C)CC(O)CC(=O)O + [H]	428
O-H	CC(C)(C)CC([O])CC(=O)O + [H]	453
C-O	CC(C)(C)CC(O)C[C]=O + [OH]	462
O-H	CC(C)(C)CC(O)CC([O])=O + [H]	466